Computed conformers of CC(=O)[C@]1(C)C[C@H](OCCC(N)=O)SC[C@@H]1N (gas phase, atoms numbered as in the SMILES, hydrogens last, ±0.1 kcal/mol):

conformer,shape,relative energy (kcal/mol)
1,C1-C2-C4-C5 129°; C6-C7-O8-C9 167°; C7-O8-C9-C10 -177°; O8-C9-C10-C11 72°; C9-C10-C11-N12 -45°; C2 on C4 equatorial; C5 on C4 axial; O8 on C7 equatorial; N17 on C16 axial; hydrogen bond N12-H···O8 2.08 Å,0.00
2,C1-C2-C4-C5 -51°; C6-C7-O8-C9 162°; C7-O8-C9-C10 -125°; O8-C9-C10-C11 63°; C9-C10-C11-N12 -145°; C2 on C4 equatorial; C5 on C4 axial; O8 on C7 equatorial; N17 on C16 axial,0.67
3,C1-C2-C4-C5 -74°; C6-C7-O8-C9 165°; C7-O8-C9-C10 -178°; O8-C9-C10-C11 178°; C9-C10-C11-N12 161°; C2 on C4 equatorial; C5 on C4 axial; O8 on C7 equatorial; N17 on C16 axial,0.90
4,C1-C2-C4-C5 -45°; C6-C7-O8-C9 141°; C7-O8-C9-C10 71°; O8-C9-C10-C11 -85°; C9-C10-C11-N12 165°; C2 on C4 equatorial; C5 on C4 axial; O8 on C7 equatorial; N17 on C16 axial,1.20
5,C1-C2-C4-C5 -73°; C6-C7-O8-C9 -176°; C7-O8-C9-C10 -57°; O8-C9-C10-C11 -177°; C9-C10-C11-N12 -92°; C2 on C4 equatorial; C5 on C4 axial; O8 on C7 equatorial; N17 on C16 axial,2.82